# Bond dissociation enthalpies (computed, isolated molecules, 298.15 K, ±0.5 kcal/mol)

## COc1c2c(nn1CNc1ccccc1)CCCCC2

bond	radicals formed	bond dissociation enthalpy (kcal/mol)
C-H	COc1c2c(nn1CNc1cc[c]cc1)CCCCC2 + hydrogen atom, [H]	113.3
C-H	COc1c2c(nn1CNc1[c]cccc1)CCCCC2 + hydrogen atom, [H]	113.0
C-H	COc1c2c(nn1CNc1c[c]ccc1)CCCCC2 + hydrogen atom, [H]	112.5
C-O	methoxy radical, C[O] + [c]1c2c(nn1CNc1ccccc1)CCCCC2	106.2
C-N	COc1c2c(nn1C[NH])CCCCC2 + phenyl radical, [c]1ccccc1	103.0
C-H	COc1c2c(nn1CNc1ccccc1)C[CH]CCC2 + hydrogen atom, [H]	98.8
C-H	COc1c2c(nn1CNc1ccccc1)CCC[CH]C2 + hydrogen atom, [H]	98.8
C-H	[CH2]Oc1c2c(nn1CNc1ccccc1)CCCCC2 + hydrogen atom, [H]	97.8
C-H	COc1c2c(nn1CNc1ccccc1)CC[CH]CC2 + hydrogen atom, [H]	97.8
N-H	COc1c2c(nn1C[N]c1ccccc1)CCCCC2 + hydrogen atom, [H]	90.9
C-H	COc1c2c(nn1CNc1ccccc1)CCCC[CH]2 + hydrogen atom, [H]	90.5
C-H	COc1c2c(nn1CNc1ccccc1)[CH]CCCC2 + hydrogen atom, [H]	90.3
C-H	COc1c2c(nn1[CH]Nc1ccccc1)CCCCC2 + hydrogen atom, [H]	89.6
C-N	COC1=C2CCCCCC2=N[N]1 + [CH2]Nc1ccccc1	73.7
C-N	[CH2]n1nc2c(c1OC)CCCCC2 + [NH]c1ccccc1	70.0
C-O	methyl radical, [CH3] + [O]c1c2c(nn1CNc1ccccc1)CCCCC2	49.4

## COC(=O)CS(=O)(=O)NCC(C)C

bond	radicals formed	bond dissociation enthalpy (kcal/mol)
N-H	COC(=O)CS(=O)(=O)[N]CC(C)C + hydrogen atom, [H]	103.2
C-H	[CH2]C(C)CNS(=O)(=O)CC(=O)OC + hydrogen atom, [H]	102.5
C-O	methoxy radical, C[O] + CC(C)CNS(=O)(=O)C[C]=O	102.1
C-H	[CH2]OC(=O)CS(=O)(=O)NCC(C)C + hydrogen atom, [H]	100.3
C-H	COC(=O)[CH]S(=O)(=O)NCC(C)C + hydrogen atom, [H]	98.8
C-H	COC(=O)CS(=O)(=O)NC[C](C)C + hydrogen atom, [H]	97.6
C-H	COC(=O)CS(=O)(=O)N[CH]C(C)C + hydrogen atom, [H]	95.0
C-C	CO[C]=O + [CH2]S(=O)(=O)NCC(C)C	94.3
C-N	COC(=O)CS([NH])(=O)=O + [CH2]C(C)C	92.8
C-O	methyl radical, [CH3] + CC(C)CNS(=O)(=O)CC([O])=O	90.7
C-C	C[CH]CNS(=O)(=O)CC(=O)OC + methyl radical, [CH3]	89.4
C-C	[CH2]NS(=O)(=O)CC(=O)OC + isopropyl radical, C[CH]C	84.3
N-S	COC(=O)C[S](=O)=O + CC(C)C[NH]	77.9
C-S	[CH2]C(=O)OC + CC(C)CN[S](=O)=O	68.6

## C=Cc1ccc(C(=O)OC)cc1C(N)=O

bond	radicals formed	bond dissociation enthalpy (kcal/mol)
C-H	C=Cc1c[c]c(C(=O)OC)cc1C(N)=O + hydrogen atom, [H]	113.8
C-C	vinyl radical, [CH]=C + COC(=O)c1cc[c]c(C(N)=O)c1	112.5
C-H	C=Cc1[c]cc(C(=O)OC)cc1C(N)=O + hydrogen atom, [H]	112.4
C-H	C=Cc1ccc(C(=O)OC)[c]c1C(N)=O + hydrogen atom, [H]	112.3
N-H	C=Cc1ccc(C(=O)OC)cc1C([NH])=O + hydrogen atom, [H]	111.6
C-H	[CH]=Cc1ccc(C(=O)OC)cc1C(N)=O + hydrogen atom, [H]	110.5
C-C	C=Cc1cc[c]cc1C(N)=O + CO[C]=O	108.3
C-O	C=Cc1ccc([C]=O)cc1C(N)=O + methoxy radical, C[O]	101.0
C-H	C=[C]c1ccc(C(=O)OC)cc1C(N)=O + hydrogen atom, [H]	100.9
C-H	[CH2]OC(=O)c1ccc(C=C)c(C(N)=O)c1 + hydrogen atom, [H]	99.3
C-C	C=Cc1[c]cc(C(=O)OC)cc1 + N[C]=O	97.9
C-N	C=Cc1ccc(C(=O)OC)cc1[C]=O + amino radical, [NH2]	97.6
C-O	C=Cc1ccc(C([O])=O)cc1C(N)=O + methyl radical, [CH3]	88.1

## COC(=O)N1CCC(S)CC1

bond	radicals formed	bond dissociation enthalpy (kcal/mol)
C-H	COC(=O)N1C[CH]C(S)CC1 + hydrogen atom, [H]	99.7
C-H	[CH2]OC(=O)N1CCC(S)CC1 + hydrogen atom, [H]	99.2
C-O	methoxy radical, C[O] + O=[C]N1CCC(S)CC1	97.4
C-N	CO[C]=O + SC1CC[N]CC1	97.1
C-H	COC(=O)N1[CH]CC(S)CC1 + hydrogen atom, [H]	93.3
C-H	COC(=O)N1CC[C](S)CC1 + hydrogen atom, [H]	93.0
S-H	COC(=O)N1CCC([S])CC1 + hydrogen atom, [H]	87.5
C-O	methyl radical, [CH3] + [O]C(=O)N1CCC(S)CC1	84.7
C-S	COC(=O)N1CC[CH]CC1 + sulfanyl radical, [SH]	74.2

## CS(=O)(=O)CC=NCC=O

bond	radicals formed	bond dissociation enthalpy (kcal/mol)
C-H	[CH2]S(=O)(=O)CC=NCC=O + hydrogen atom, [H]	104.5
C-H	CS(=O)(=O)C[C]=NCC=O + hydrogen atom, [H]	99.4
C-C	[CH2]S(C)(=O)=O + [CH]=NCC=O	94.6
C-H	CS(=O)(=O)[CH]C=NCC=O + hydrogen atom, [H]	94.2
C-H	CS(=O)(=O)CC=NC[C]=O + hydrogen atom, [H]	89.9
C-H	CS(=O)(=O)CC=N[CH]C=O + hydrogen atom, [H]	83.2
C-S	methyl radical, [CH3] + O=CCN=CC[S](=O)=O	74.6
C-C	[CH2]N=CCS(C)(=O)=O + formyl radical, [CH]=O	70.4
C-N	CS(=O)(=O)CC=[N] + [CH2]C=O	69.4
C-S	C[S](=O)=O + [CH2]C=NCC=O	61.4

## CC(=O)Oc1cnc(CO)cn1

bond	radicals formed	bond dissociation enthalpy (kcal/mol)
C-H	CC(=O)Oc1[c]nc(CO)cn1 + hydrogen atom, [H]	108.8
C-H	CC(=O)Oc1cnc(CO)[c]n1 + hydrogen atom, [H]	107.9
O-H	CC(=O)Oc1cnc(C[O])cn1 + hydrogen atom, [H]	106.1
C-H	[CH2]C(=O)Oc1cnc(CO)cn1 + hydrogen atom, [H]	98.7
C-O	CC([O])=O + OCc1cn[c]cn1	98.4
C-C	CC(=O)Oc1cn[c]cn1 + [CH2]O	98.2
C-C	methyl radical, [CH3] + O=[C]Oc1cnc(CO)cn1	93.7
C-O	[CH2]c1cnc(OC(C)=O)cn1 + hydroxyl radical, [OH]	83.2
C-H	CC(=O)Oc1cnc([CH]O)cn1 + hydrogen atom, [H]	79.2
C-O	acetyl radical, C[C]=O + [O]c1cnc(CO)cn1	78.6

## CNS(=O)(=O)CSC

bond	radicals formed	bond dissociation enthalpy (kcal/mol)
N-H	C[N]S(=O)(=O)CSC + hydrogen atom, [H]	101.4
C-H	[CH2]SCS(=O)(=O)NC + hydrogen atom, [H]	95.8
C-H	[CH2]NS(=O)(=O)CSC + hydrogen atom, [H]	95.5
C-H	CNS(=O)(=O)[CH]SC + hydrogen atom, [H]	94.6
C-N	methyl radical, [CH3] + CSCS([NH])(=O)=O	90.8
C-S	CNS(=O)(=O)C[S] + methyl radical, [CH3]	76.4
C-S	[CH2]S(=O)(=O)NC + C[S]	76.3
N-S	C[NH] + CSC[S](=O)=O	75.2
C-S	CN[S](=O)=O + [CH2]SC	67.1

## CSc1c[nH]c(C#N)n1

bond	radicals formed	bond dissociation enthalpy (kcal/mol)
C-C	CSc1c[nH][c]n1 + [C]#N	134.0
C-H	CSc1[c][nH]c(C#N)n1 + hydrogen atom, [H]	119.0
C-H	[CH2]Sc1c[nH]c(C#N)n1 + hydrogen atom, [H]	95.0
C-S	C[S] + N#Cc1n[c]c[nH]1	91.6
N-H	CSC1=C[N]C(C#N)=N1 + hydrogen atom, [H]	84.9
C-S	methyl radical, [CH3] + N#Cc1nc([S])c[nH]1	67.4